## Effects of one substituent (computed, isolated molecules, 298.15 K, ±0.5 kcal/mol)

### Addition of bromine to the C=C bond with BrBr

substituent: molecule, product, reaction enthalpy (kcal/mol)
bromo: BrC1C=C1C1CC1, BrC1C(Br)C1(Br)C1CC1, -36.9
cyanomethyl: N#CCC1C=C1C1CC1, N#CCC1C(Br)C1(Br)C1CC1, -42.5
4-(trifluoromethyl)phenyl: FC(F)(F)c1ccc(C2C=C2C2CC2)cc1, FC(F)(F)c1ccc(C2C(Br)C2(Br)C2CC2)cc1, -42.4
dihydroxyboryl: OB(O)C1C=C1C1CC1, OB(O)C1C(Br)C1(Br)C1CC1, -48.1
fluoromethyl: FCC1C=C1C1CC1, FCC1C(Br)C1(Br)C1CC1, -43.9
H: C1=C(C2CC2)C1, BrC1CC1(Br)C1CC1, -48.6

### Bond dissociation enthalpy

substituent: molecule, product, bond dissociation enthalpy (kcal/mol)
carbamoyl: NC(=O)CC(F)F, NC(=O)[CH]C(F)F + [H], 98.4
ethynyl: C#CCC(F)F, C#C[CH]C(F)F + [H], 91.1
acetamido: CC(=O)NCC(F)F, CC(=O)N[CH]C(F)F + [H], 94.4
phenyl: FC(F)Cc1ccccc1, FC(F)[CH]c1ccccc1 + [H], 91.7
carboxy: O=C(O)CC(F)F, O=C(O)[CH]C(F)F + [H], 98.3
cyano: N#CCC(F)F, N#C[CH]C(F)F + [H], 96.1
methoxy: COCC(F)F, CO[CH]C(F)F + [H], 95.4
methyl: CCC(F)F, C[CH]C(F)F + [H], 101.1

### Proton affinity

substituent: molecule, product, proton affinity (kcal/mol)
phenoxy: COC(=O)COCOc1ccccc1, COC(=O)C[OH+]COc1ccccc1, 199.3
carboxy: COC(=O)COCC(=O)O, COC(=O)C[OH+]CC(=O)O, 196.1
H: COCC(=O)OC, COC(=O)C[OH+]C, 197.8
2-furyl: COC(=O)COCc1ccco1, COC(=O)C[OH+]Cc1ccco1, 203.4
mercapto: COC(=O)COCS, COC(=O)C[OH+]CS, 195.4
hydroxy: COC(=O)COCO, COC(=O)C[OH+]CO, 196.5
methyl: CCOCC(=O)OC, CC[OH+]CC(=O)OC, 201.2
acetyl: COC(=O)COCC(C)=O, COC(=O)C[OH+]CC(C)=O, 200.8